Computed positions (Å) and forces (eV/Å, ±0.009), one bond to hydrogen stretched or pressed. Atoms in the order of the SMILES, hydrogens last

molecule	bond	relaxed length (Å)	length (Å)	force on H, away from its neighbour (eV/Å)	energy above the relaxed shape (eV)
C=CCCF	C3–H9	1.092	1.005	3.633	0.145

**C=CCCF**

atom x y z Fx Fy Fz
C1 1.187 0.733 -1.438 -0.025 -0.031 0.010
C2 0.264 -0.079 -0.924 0.037 0.112 -0.042
C3 0.208 -0.477 0.517 -0.376 3.373 -0.260
C4 -1.101 -0.098 1.173 -0.009 0.093 0.017
F5 -2.145 -0.784 0.562 0.008 -0.010 -0.010
H6 1.974 1.151 -0.823 -0.011 0.003 0.001
H7 1.184 0.996 -2.485 0.003 0.003 -0.015
H8 -0.510 -0.484 -1.565 -0.005 -0.007 -0.006
H9 0.325 -1.471 0.608 0.418 -3.594 0.326
H10 1.020 0.002 1.070 -0.029 0.057 -0.018
H11 -1.306 0.966 1.068 -0.014 0.003 0.007
H12 -1.109 -0.369 2.229 0.002 -0.002 -0.009